Reaction energies, computed (gas phase, 298.15 K, ±0.4 to 0.9 kcal/mol):

reaction                                                                                                           type                                                            ΔH (kcal/mol)  ΔG (kcal/mol)
CC(N)C1CC1 + O=COCS ⇌ NC(C(=O)OCS)C1CC1 + methane, C                                                               reverse of the exchange of groups with methane                  -8.5           -6.5
NC(Cl)(C(=O)OCS)C1CC1 + hydrogen chloride, Cl ⇌ NC(C(=O)OCS)C1CC1 + chlorine, ClCl                                 reverse of the chlorination of a saturated carbon               32.0           30.8
C#CCCC(C#N)c1ccc(N)cc1[N+](=O)[O-] + water, O ⇌ C#CCCC(C#N)c1ccc(N)cc1 + nitric acid, O[N+](=O)[O-]                reverse of the nitration of the aromatic ring with nitric acid  27.3           25.4
C#CCCC(C#N)c1ccc(N)cc1Cl + hydrogen chloride, Cl ⇌ C#CCCC(C#N)c1ccc(N)cc1 + chlorine, ClCl                         reverse of the chlorination of the aromatic ring                29.4           28.6
O=[N+]([O-])CCCl + hydrogen chloride, Cl ⇌ CC[N+](=O)[O-] + chlorine, ClCl                                         reverse of the chlorination of a saturated carbon               25.7           25.1
ethylamine, CCN + 2 water, O ⇌ CC[N+](=O)[O-] + 3 hydrogen, [H][H]                                                 reverse of the reduction of the nitro group with hydrogen       102.3          98.6
O=[N+]([O-])c1ccc(C2(Cl)CCC2)cc1 ⇌ O=[N+]([O-])c1ccc(C2=CCC2)cc1 + hydrogen chloride, Cl                           reverse of the addition of hydrogen chloride to the C=C bond    14.2           2.9
O=[N+]([O-])c1ccc(C2=CCC2)cc1[N+](=O)[O-] + water, O ⇌ O=[N+]([O-])c1ccc(C2=CCC2)cc1 + nitric acid, O[N+](=O)[O-]  reverse of the nitration of the aromatic ring with nitric acid  19.2           17.7
NC1CCCC1Cc1ccccc1 + 2 water, O ⇌ O=[N+]([O-])C1CCCC1Cc1ccccc1 + 3 hydrogen, [H][H]                                 reverse of the reduction of the nitro group with hydrogen       102.0          99.0
O=[N+]([O-])C1CCCC1(Cl)Cc1ccccc1 + hydrogen chloride, Cl ⇌ O=[N+]([O-])C1CCCC1Cc1ccccc1 + chlorine, ClCl           reverse of the chlorination of a saturated carbon               30.4           29.6
CC1C=CC([Si](C)(C)C)C=C1 + carbon dioxide, O=C=O ⇌ C[Si](C)(C)C1C=CC(CC(=O)O)C=C1                                  reverse of the loss of carbon dioxide                           6.2            17.4
CCC1C=CC([Si](C)(C)C)C=C1 + formic acid, O=CO ⇌ C[Si](C)(C)C1C=CC(CC(=O)O)C=C1 + methane, C                        reverse of the exchange of groups with methane                  -10.5          -8.3
CC(O)(O)C1CN1OC(F)(F)F ⇌ CC(=O)C1CN1OC(F)(F)F + water, O                                                           reverse of the hydration of the carbonyl group                  7.8            -4.5
O=C(CCl)C1CN1OC(F)(F)F + hydrogen chloride, Cl ⇌ CC(=O)C1CN1OC(F)(F)F + chlorine, ClCl                             reverse of the chlorination of a saturated carbon               24.3           23.4
C#CCC(=O)Nc1ccc(Cl)c(Br)c1 + hydrogen chloride, Cl ⇌ C#CCC(=O)Nc1cccc(Br)c1 + chlorine, ClCl                       reverse of the chlorination of the aromatic ring                27.0           26.3
carboxymethylacetylene, C#CCC(=O)O + Nc1cccc(Br)c1 ⇌ C#CCC(=O)Nc1cccc(Br)c1 + water, O                             reverse of the hydrolysis of the C(=O)-N bond                   -5.0           -3.0